## Calculated conformers (isolated molecules, atoms numbered as in the SMILES, hydrogens last, machine-learned potential, ±0.1 kcal/mol)

### CCc1noc(Cl)n1

conformer,shape,energy above the lowest (kcal/mol)
1,C1-C2-C3-N4 -118°,0.00
2,C1-C2-C3-N4 180°,1.66

### O=CCOC(=O)OCO

conformer,shape,energy above the lowest (kcal/mol)
1,O1-C2-C3-O4 1°; C2-C3-O4-C5 -74°; C3-O4-C5-O6 -7°; O4-C5-O7-C8 -178°; C5-O7-C8-O9 -68°; hydrogen bond O9-H···O6 2.22 Å,0.00
2,O1-C2-C3-O4 -177°; C2-C3-O4-C5 69°; C3-O4-C5-O6 -1°; O4-C5-O7-C8 -179°; C5-O7-C8-O9 -67°; hydrogen bond O9-H···O6 2.24 Å,0.26
3,O1-C2-C3-O4 1°; C2-C3-O4-C5 -73°; C3-O4-C5-O6 -7°; O4-C5-O7-C8 178°; C5-O7-C8-O9 68°; hydrogen bond O9-H···O6 2.23 Å,0.33
4,O1-C2-C3-O4 -174°; C2-C3-O4-C5 -174°; C3-O4-C5-O6 1°; O4-C5-O7-C8 -179°; C5-O7-C8-O9 -67°; hydrogen bond O9-H···O6 2.23 Å,1.01
5,O1-C2-C3-O4 5°; C2-C3-O4-C5 -70°; C3-O4-C5-O6 171°; O4-C5-O7-C8 177°; C5-O7-C8-O9 69°; hydrogen bond O9-H···O6 2.20 Å,2.70

### NNc1cc2c(nn1)nc(/N=N\c1nnn[nH]1)n2[C@H](Cl)CC(O)O

conformer,shape,energy above the lowest (kcal/mol)
1,H25-N1-N2-C3 -97°; N1-N2-C3-C4 -25°; N9-C10-N11-N12 -42°; N11-N12-C13-N14 -65°; C10-N18-C19-Cl20 80°; hydrogen bond O23-H···N14 1.94 Å,0.00
2,H25-N1-N2-C3 -97°; N1-N2-C3-C4 -25°; N9-C10-N11-N12 44°; N11-N12-C13-N14 61°; C10-N18-C19-Cl20 -161°; hydrogen bond O23-H···N14 2.06 Å,1.94
3,H25-N1-N2-C3 83°; N1-N2-C3-C4 -24°; N9-C10-N11-N12 -67°; N11-N12-C13-N14 -127°; C10-N18-C19-Cl20 86°; hydrogen bond N17-H···N9 2.11 Å; hydrogen bond O23-H···N14 2.24 Å,2.46
4,H25-N1-N2-C3 28°; N1-N2-C3-C4 -166°; N9-C10-N11-N12 -47°; N11-N12-C13-N14 -57°; C10-N18-C19-Cl20 -108°,4.99